Bond strengths, computed (isolated molecules, 298.15 K, some bonds left out, machine-learned potential, ±2 kJ/mol)

**C=Cc1ccncc1S**

{"bond": "S-H", "radicals_formed": "C=Cc1ccncc1[S] + [H]", "bond_dissociation_enthalpy_kj_per_mol": 336.4}
{"bond": "C-S", "radicals_formed": "C=Cc1[c]cncc1 + [SH]", "bond_dissociation_enthalpy_kj_per_mol": 365.0}
{"bond": "C-H", "radicals_formed": "C=[C]c1ccncc1S + [H]", "bond_dissociation_enthalpy_kj_per_mol": 426.7}
{"bond": "C-H", "radicals_formed": "C=Cc1ccn[c]c1S + [H]", "bond_dissociation_enthalpy_kj_per_mol": 447.6}
{"bond": "C-H", "radicals_formed": "C=Cc1c[c]ncc1S + [H]", "bond_dissociation_enthalpy_kj_per_mol": 452.6}
{"bond": "C-H", "radicals_formed": "[CH]=Cc1ccncc1S + [H]", "bond_dissociation_enthalpy_kj_per_mol": 467.0}
{"bond": "C-H", "radicals_formed": "C=Cc1[c]cncc1S + [H]", "bond_dissociation_enthalpy_kj_per_mol": 472.0}
{"bond": "C-C", "radicals_formed": "[CH]=C + Sc1[c]ccnc1", "bond_dissociation_enthalpy_kj_per_mol": 484.5}

**CN(C)CC=Cc1cccc(C2CC2)c1**

{"bond": "C-N", "radicals_formed": "C[N]C + [CH2]C=Cc1cccc(C2CC2)c1", "bond_dissociation_enthalpy_kj_per_mol": 258.1}
{"bond": "C-H", "radicals_formed": "CN(C)[CH]C=Cc1cccc(C2CC2)c1 + [H]", "bond_dissociation_enthalpy_kj_per_mol": 326.6}
{"bond": "C-N", "radicals_formed": "[CH3] + C[N]CC=Cc1cccc(C2CC2)c1", "bond_dissociation_enthalpy_kj_per_mol": 332.6}
{"bond": "C-C", "radicals_formed": "[CH2]N(C)C + [CH]=Cc1cccc(C2CC2)c1", "bond_dissociation_enthalpy_kj_per_mol": 389.7}
{"bond": "C-H", "radicals_formed": "[CH2]N(C)CC=Cc1cccc(C2CC2)c1 + [H]", "bond_dissociation_enthalpy_kj_per_mol": 392.1}
{"bond": "C-H", "radicals_formed": "CN(C)CC=Cc1cccc([C]2CC2)c1 + [H]", "bond_dissociation_enthalpy_kj_per_mol": 409.0}
{"bond": "C-H", "radicals_formed": "CN(C)CC=[C]c1cccc(C2CC2)c1 + [H]", "bond_dissociation_enthalpy_kj_per_mol": 439.1}
{"bond": "C-H", "radicals_formed": "CN(C)C[C]=Cc1cccc(C2CC2)c1 + [H]", "bond_dissociation_enthalpy_kj_per_mol": 455.8}
{"bond": "C-H", "radicals_formed": "CN(C)CC=Cc1cccc(C2[CH]C2)c1 + [H]", "bond_dissociation_enthalpy_kj_per_mol": 455.9}
{"bond": "C-H", "radicals_formed": "CN(C)CC=Cc1[c]c(C2CC2)ccc1 + [H]", "bond_dissociation_enthalpy_kj_per_mol": 466.3}
{"bond": "C-H", "radicals_formed": "CN(C)CC=Cc1cc[c]c(C2CC2)c1 + [H]", "bond_dissociation_enthalpy_kj_per_mol": 470.1}
{"bond": "C-H", "radicals_formed": "CN(C)CC=Cc1c[c]cc(C2CC2)c1 + [H]", "bond_dissociation_enthalpy_kj_per_mol": 470.3}
{"bond": "C-C", "radicals_formed": "CN(C)CC=Cc1c[c]ccc1 + [CH]1CC1", "bond_dissociation_enthalpy_kj_per_mol": 470.4}
{"bond": "C-H", "radicals_formed": "CN(C)CC=Cc1[c]ccc(C2CC2)c1 + [H]", "bond_dissociation_enthalpy_kj_per_mol": 470.9}
{"bond": "C-C", "radicals_formed": "[CH]=CCN(C)C + [c]1cccc(C2CC2)c1", "bond_dissociation_enthalpy_kj_per_mol": 488.8}

**CC(C)(C)CC(=O)C(O)C1CO1**

{"bond": "C-C", "radicals_formed": "CC(C)(C)C[C]=O + O[CH]C1CO1", "bond_dissociation_enthalpy_kj_per_mol": 322.6}
{"bond": "C-C", "radicals_formed": "CC(C)(C)CC(=O)[CH]O + [CH]1CO1", "bond_dissociation_enthalpy_kj_per_mol": 324.5}
{"bond": "C-C", "radicals_formed": "C[C](C)C + [CH2]C(=O)C(O)C1CO1", "bond_dissociation_enthalpy_kj_per_mol": 334.9}
{"bond": "C-H", "radicals_formed": "CC(C)(C)CC(=O)[C](O)C1CO1 + [H]", "bond_dissociation_enthalpy_kj_per_mol": 340.9}
{"bond": "C-C", "radicals_formed": "[CH3] + C[C](C)CC(=O)C(O)C1CO1", "bond_dissociation_enthalpy_kj_per_mol": 360.1}
{"bond": "C-C", "radicals_formed": "[CH2]C(C)(C)C + O=[C]C(O)C1CO1", "bond_dissociation_enthalpy_kj_per_mol": 363.6}
{"bond": "C-O", "radicals_formed": "CC(C)(C)CC(=O)[CH]C1CO1 + [OH]", "bond_dissociation_enthalpy_kj_per_mol": 368.0}
{"bond": "C-H", "radicals_formed": "CC(C)(C)[CH]C(=O)C(O)C1CO1 + [H]", "bond_dissociation_enthalpy_kj_per_mol": 382.8}
{"bond": "C-H", "radicals_formed": "[CH2]C(C)(C)CC(=O)C(O)C1CO1 + [H]", "bond_dissociation_enthalpy_kj_per_mol": 428.5}
{"bond": "C-H", "radicals_formed": "CC(C)(C)CC(=O)C(O)[C]1CO1 + [H]", "bond_dissociation_enthalpy_kj_per_mol": 433.7}
{"bond": "C-H", "radicals_formed": "CC(C)(C)CC(=O)C(O)C1[CH]O1 + [H]", "bond_dissociation_enthalpy_kj_per_mol": 439.1}
{"bond": "O-H", "radicals_formed": "CC(C)(C)CC(=O)C([O])C1CO1 + [H]", "bond_dissociation_enthalpy_kj_per_mol": 454.2}

**CSc1oc(Br)cc1C(N)=O**

{"bond": "C-S", "radicals_formed": "[CH3] + NC(=O)c1cc(Br)oc1[S]", "bond_dissociation_enthalpy_kj_per_mol": 246.3}
{"bond": "C-Br", "radicals_formed": "CSc1o[c]cc1C(N)=O + [Br]", "bond_dissociation_enthalpy_kj_per_mol": 358.3}
{"bond": "C-H", "radicals_formed": "[CH2]Sc1oc(Br)cc1C(N)=O + [H]", "bond_dissociation_enthalpy_kj_per_mol": 405.9}
{"bond": "C-N", "radicals_formed": "CSc1oc(Br)cc1[C]=O + [NH2]", "bond_dissociation_enthalpy_kj_per_mol": 420.1}
{"bond": "C-C", "radicals_formed": "CSc1[c]cc(Br)o1 + N[C]=O", "bond_dissociation_enthalpy_kj_per_mol": 458.5}
{"bond": "N-H", "radicals_formed": "CSc1oc(Br)cc1C([NH])=O + [H]", "bond_dissociation_enthalpy_kj_per_mol": 470.0}
{"bond": "C-H", "radicals_formed": "CSc1oc(Br)[c]c1C(N)=O + [H]", "bond_dissociation_enthalpy_kj_per_mol": 511.9}

**C=C(C=CCC#N)c1ccc(N)cc1**

{"bond": "C-H", "radicals_formed": "C=C(C=C[CH]C#N)c1ccc(N)cc1 + [H]", "bond_dissociation_enthalpy_kj_per_mol": 319.1}
{"bond": "N-H", "radicals_formed": "C=C(C=CCC#N)c1ccc([NH])cc1 + [H]", "bond_dissociation_enthalpy_kj_per_mol": 379.7}
{"bond": "C-C", "radicals_formed": "[CH]=CC(=C)c1ccc(N)cc1 + [CH2]C#N", "bond_dissociation_enthalpy_kj_per_mol": 396.6}
{"bond": "C-C", "radicals_formed": "[CH2]C=CC(=C)c1ccc(N)cc1 + [C]#N", "bond_dissociation_enthalpy_kj_per_mol": 420.9}
{"bond": "C-H", "radicals_formed": "C=C([C]=CCC#N)c1ccc(N)cc1 + [H]", "bond_dissociation_enthalpy_kj_per_mol": 428.5}
{"bond": "C-N", "radicals_formed": "C=C(C=CCC#N)c1cc[c]cc1 + [NH2]", "bond_dissociation_enthalpy_kj_per_mol": 436.8}
{"bond": "C-C", "radicals_formed": "C=[C]C=CCC#N + Nc1cc[c]cc1", "bond_dissociation_enthalpy_kj_per_mol": 446.1}
{"bond": "C-C", "radicals_formed": "C=[C]c1ccc(N)cc1 + [CH]=CCC#N", "bond_dissociation_enthalpy_kj_per_mol": 451.9}
{"bond": "C-H", "radicals_formed": "C=C(C=[C]CC#N)c1ccc(N)cc1 + [H]", "bond_dissociation_enthalpy_kj_per_mol": 462.0}
{"bond": "C-H", "radicals_formed": "[CH]=C(C=CCC#N)c1ccc(N)cc1 + [H]", "bond_dissociation_enthalpy_kj_per_mol": 470.6}
{"bond": "C-H", "radicals_formed": "C=C(C=CCC#N)c1[c]cc(N)cc1 + [H]", "bond_dissociation_enthalpy_kj_per_mol": 470.7}
{"bond": "C-H", "radicals_formed": "C=C(C=CCC#N)c1c[c]c(N)cc1 + [H]", "bond_dissociation_enthalpy_kj_per_mol": 474.1}

**CS(=O)(=O)CC(=N)O**

{"bond": "C-S", "radicals_formed": "C[S](=O)=O + [CH2]C(=N)O", "bond_dissociation_enthalpy_kj_per_mol": 269.7}
{"bond": "C-S", "radicals_formed": "[CH3] + N=C(O)C[S](=O)=O", "bond_dissociation_enthalpy_kj_per_mol": 314.2}
{"bond": "C-H", "radicals_formed": "CS(=O)(=O)[CH]C(=N)O + [H]", "bond_dissociation_enthalpy_kj_per_mol": 401.4}
{"bond": "C-C", "radicals_formed": "[CH2]S(C)(=O)=O + N=[C]O", "bond_dissociation_enthalpy_kj_per_mol": 406.9}
{"bond": "N-H", "radicals_formed": "CS(=O)(=O)CC(=[N])O + [H]", "bond_dissociation_enthalpy_kj_per_mol": 421.1}
{"bond": "O-H", "radicals_formed": "CS(=O)(=O)CC(=N)[O] + [H]", "bond_dissociation_enthalpy_kj_per_mol": 426.7}
{"bond": "C-H", "radicals_formed": "[CH2]S(=O)(=O)CC(=N)O + [H]", "bond_dissociation_enthalpy_kj_per_mol": 439.4}
{"bond": "C-O", "radicals_formed": "CS(=O)(=O)C[C]=N + [OH]", "bond_dissociation_enthalpy_kj_per_mol": 455.9}

**N=C(Cc1ccc(Cl)cc1)Oc1ccccc1**

{"bond": "C-O", "radicals_formed": "N=[C]Cc1ccc(Cl)cc1 + [O]c1ccccc1", "bond_dissociation_enthalpy_kj_per_mol": 318.0}
{"bond": "C-C", "radicals_formed": "N=[C]Oc1ccccc1 + [CH2]c1ccc(Cl)cc1", "bond_dissociation_enthalpy_kj_per_mol": 342.4}
{"bond": "C-H", "radicals_formed": "N=C([CH]c1ccc(Cl)cc1)Oc1ccccc1 + [H]", "bond_dissociation_enthalpy_kj_per_mol": 360.5}
{"bond": "C-O", "radicals_formed": "N=C([O])Cc1ccc(Cl)cc1 + [c]1ccccc1", "bond_dissociation_enthalpy_kj_per_mol": 388.4}
{"bond": "C-Cl", "radicals_formed": "N=C(Cc1cc[c]cc1)Oc1ccccc1 + [Cl]", "bond_dissociation_enthalpy_kj_per_mol": 406.5}
{"bond": "C-C", "radicals_formed": "[CH2]C(=N)Oc1ccccc1 + Clc1cc[c]cc1", "bond_dissociation_enthalpy_kj_per_mol": 411.4}
{"bond": "N-H", "radicals_formed": "[N]=C(Cc1ccc(Cl)cc1)Oc1ccccc1 + [H]", "bond_dissociation_enthalpy_kj_per_mol": 413.6}
{"bond": "C-H", "radicals_formed": "N=C(Cc1ccc(Cl)cc1)Oc1c[c]ccc1 + [H]", "bond_dissociation_enthalpy_kj_per_mol": 472.8}
{"bond": "C-H", "radicals_formed": "N=C(Cc1[c]cc(Cl)cc1)Oc1ccccc1 + [H]", "bond_dissociation_enthalpy_kj_per_mol": 473.6}
{"bond": "C-H", "radicals_formed": "N=C(Cc1ccc(Cl)cc1)Oc1cc[c]cc1 + [H]", "bond_dissociation_enthalpy_kj_per_mol": 474.7}
{"bond": "C-H", "radicals_formed": "N=C(Cc1ccc(Cl)cc1)Oc1[c]cccc1 + [H]", "bond_dissociation_enthalpy_kj_per_mol": 475.5}
{"bond": "C-H", "radicals_formed": "N=C(Cc1c[c]c(Cl)cc1)Oc1ccccc1 + [H]", "bond_dissociation_enthalpy_kj_per_mol": 478.6}

**Oc1cnc(F)cn1**

{"bond": "O-H", "radicals_formed": "[O]c1cnc(F)cn1 + [H]", "bond_dissociation_enthalpy_kj_per_mol": 395.2}
{"bond": "C-H", "radicals_formed": "Oc1[c]nc(F)cn1 + [H]", "bond_dissociation_enthalpy_kj_per_mol": 458.6}
{"bond": "C-H", "radicals_formed": "Oc1cnc(F)[c]n1 + [H]", "bond_dissociation_enthalpy_kj_per_mol": 459.2}
{"bond": "C-O", "radicals_formed": "[OH] + Fc1cn[c]cn1", "bond_dissociation_enthalpy_kj_per_mol": 479.0}
{"bond": "C-F", "radicals_formed": "Oc1cn[c]cn1 + [F]", "bond_dissociation_enthalpy_kj_per_mol": 524.1}